Effects of one substituent (computed, gas phase, 298.15 K, machine-learned potential, ±0.5 kcal/mol):

Bond dissociation enthalpy

substituent	molecule	product	bond dissociation enthalpy (kcal/mol)
mercapto	Oc1ccccc1S	Oc1c[c]ccc1S + [H]	112.7
methyl	Cc1ccccc1O	Cc1cc[c]cc1O + [H]	112.9
H	phenol, Oc1ccccc1	Oc1c[c]ccc1 + [H]	112.6
trifluoromethyl	Oc1ccccc1C(F)(F)F	Oc1c[c]ccc1C(F)(F)F + [H]	113.0
carbamoyl	NC(=O)c1ccccc1O	NC(=O)c1cc[c]cc1O + [H]	112.5
hydroxy	Oc1ccccc1O	Oc1c[c]ccc1O + [H]	113.4
dimethylamino	CN(C)c1ccccc1O	CN(C)c1cc[c]cc1O + [H]	112.7
isopropyl	CC(C)c1ccccc1O	CC(C)c1cc[c]cc1O + [H]	112.9
methoxycarbonyl	COC(=O)c1ccccc1O	COC(=O)c1cc[c]cc1O + [H]	112.5
formyl	O=Cc1ccccc1O	O=Cc1cc[c]cc1O + [H]	112.5
ethyl	CCc1ccccc1O	CCc1cc[c]cc1O + [H]	112.8
amino	Nc1ccccc1O	Nc1cc[c]cc1O + [H]	113.1
acetyl	CC(=O)c1ccccc1O	CC(=O)c1cc[c]cc1O + [H]	112.4
fluoro	Oc1ccccc1F	Oc1c[c]ccc1F + [H]	113.5
bromo	Oc1ccccc1Br	Oc1c[c]ccc1Br + [H]	113.2
aminomethyl	NCc1ccccc1O	NCc1cc[c]cc1O + [H]	112.5
hydroxymethyl	OCc1ccccc1O	OCc1cc[c]cc1O + [H]	112.7
tert-butyl	CC(C)(C)c1ccccc1O	CC(C)(C)c1cc[c]cc1O + [H]	113.0
acetoxy	CC(=O)Oc1ccccc1O	CC(=O)Oc1cc[c]cc1O + [H]	113.2
benzyl	Oc1ccccc1Cc1ccccc1	Oc1c[c]ccc1Cc1ccccc1 + [H]	112.8
acetamido	CC(=O)Nc1ccccc1O	CC(=O)Nc1cc[c]cc1O + [H]	113.1
methylthio	CSc1ccccc1O	CSc1cc[c]cc1O + [H]	112.7
methoxy	COc1ccccc1O	COc1cc[c]cc1O + [H]	113.4
vinyl	C=Cc1ccccc1O	C=Cc1cc[c]cc1O + [H]	112.6
ethynyl	C#Cc1ccccc1O	C#Cc1cc[c]cc1O + [H]	112.8
carboxy	O=C(O)c1ccccc1O	O=C(O)c1cc[c]cc1O + [H]	112.5
nitro	O=[N+]([O-])c1ccccc1O	O=[N+]([O-])c1cc[c]cc1O + [H]	113.1
chloro	Oc1ccccc1Cl	Oc1c[c]ccc1Cl + [H]	113.2
cyclopropyl	Oc1ccccc1C1CC1	Oc1c[c]ccc1C1CC1 + [H]	112.7
methylsulfonyl	CS(=O)(=O)c1ccccc1O	CS(=O)(=O)c1cc[c]cc1O + [H]	112.8
cyano	N#Cc1ccccc1O	N#Cc1cc[c]cc1O + [H]	113.0
phenyl	Oc1ccccc1-c1ccccc1	Oc1c[c]ccc1-c1ccccc1 + [H]	112.8

Deprotonation enthalpy

substituent,molecule,product,deprotonation enthalpy (kcal/mol)
tert-butyl,CC(C)(C)NC(CN)C(=O)O,CC(C)(C)N[C-](CN)C(=O)O,365.2
H,NCC(N)C(=O)O,NC[C-](N)C(=O)O,367.8
cyanomethyl,N#CCNC(CN)C(=O)O,N#CCN[C-](CN)C(=O)O,356.8
cyano,N#CNC(CN)C(=O)O,N#CN[C-](CN)C(=O)O,355.4
isopropyl,CC(C)NC(CN)C(=O)O,CC(C)N[C-](CN)C(=O)O,363.9
methoxymethyl,COCNC(CN)C(=O)O,COCN[C-](CN)C(=O)O,366.9

substituent,molecule,product,deprotonation enthalpy (kcal/mol)
benzyl,CSCNS(=O)(=O)CCc1ccccc1,CSCNS(=O)(=O)[CH-]Cc1ccccc1,360.7
H,CSCNS(C)(=O)=O,[CH2-]S(=O)(=O)NCSC,363.2
bromo,CSCNS(=O)(=O)CBr,CSCNS(=O)(=O)[CH-]Br,352.5
methylsulfonyl,CSCNS(=O)(=O)CS(C)(=O)=O,CSCNS(=O)(=O)[CH-]S(C)(=O)=O,333.0
acetamido,CSCNS(=O)(=O)CNC(C)=O,CSCNS(=O)(=O)[CH-]NC(C)=O,357.2
hydroxymethyl,CSCNS(=O)(=O)CCO,CSCNS(=O)(=O)[CH-]CO,355.1
cyano,CSCNS(=O)(=O)CC#N,CSCNS(=O)(=O)[CH-]C#N,335.5
aminomethyl,CSCNS(=O)(=O)CCN,CSCNS(=O)(=O)[CH-]CN,361.3
carbamoyl,CSCNS(=O)(=O)CC(N)=O,CSCNS(=O)(=O)[CH-]C(N)=O,341.2
methoxy,COCS(=O)(=O)NCSC,CO[CH-]S(=O)(=O)NCSC,366.4
methylthio,CSCNS(=O)(=O)CSC,CS[CH-]S(=O)(=O)NCSC,351.9
formyl,CSCNS(=O)(=O)CC=O,CSCNS(=O)(=O)[CH-]C=O,331.4
carboxy,CSCNS(=O)(=O)CC(=O)O,CSCNS(=O)(=O)[CH-]C(=O)O,335.4
trifluoromethyl,CSCNS(=O)(=O)CC(F)(F)F,CSCNS(=O)(=O)[CH-]C(F)(F)F,343.8
dimethylamino,CSCNS(=O)(=O)CN(C)C,CSCNS(=O)(=O)[CH-]N(C)C,363.8
acetoxy,CSCNS(=O)(=O)COC(C)=O,CSCNS(=O)(=O)[CH-]OC(C)=O,358.9
mercapto,CSCNS(=O)(=O)CS,CSCNS(=O)(=O)[CH-]S,352.0
ethynyl,C#CCS(=O)(=O)NCSC,C#C[CH-]S(=O)(=O)NCSC,346.6
ethyl,CCCS(=O)(=O)NCSC,CC[CH-]S(=O)(=O)NCSC,364.2
hydroxy,CSCNS(=O)(=O)CO,CSCNS(=O)(=O)[CH-]O,366.4
vinyl,C=CCS(=O)(=O)NCSC,C=C[CH-]S(=O)(=O)NCSC,350.7
methoxycarbonyl,COC(=O)CS(=O)(=O)NCSC,COC(=O)[CH-]S(=O)(=O)NCSC,337.6
amino,CSCNS(=O)(=O)CN,CSCNS(=O)(=O)[CH-]N,365.7
fluoro,CSCNS(=O)(=O)CF,CSCNS(=O)(=O)[CH-]F,363.0
phenyl,CSCNS(=O)(=O)Cc1ccccc1,CSCNS(=O)(=O)[CH-]c1ccccc1,353.7
cyclopropyl,CSCNS(=O)(=O)CC1CC1,CSCNS(=O)(=O)[CH-]C1CC1,363.4
isopropyl,CSCNS(=O)(=O)CC(C)C,CSCNS(=O)(=O)[CH-]C(C)C,362.7
methyl,CCS(=O)(=O)NCSC,C[CH-]S(=O)(=O)NCSC,365.7
tert-butyl,CSCNS(=O)(=O)CC(C)(C)C,CSCNS(=O)(=O)[CH-]C(C)(C)C,363.5
acetyl,CSCNS(=O)(=O)CC(C)=O,CSCNS(=O)(=O)[CH-]C(C)=O,337.0
chloro,CSCNS(=O)(=O)CCl,CSCNS(=O)(=O)[CH-]Cl,354.6
nitro,CSCNS(=O)(=O)C[N+](=O)[O-],CSCNS(=O)(=O)[CH-][N+](=O)[O-],327.2